**Calculated conformers (isolated molecules, atoms numbered as in the SMILES, hydrogens last, ±0.1 kcal/mol)**

O=CCOc1ncnn1CS[C@@H]1CCCS1:

{"conformer": "1", "shape": "O1-C2-C3-O4 -4°; C2-C3-O4-C5 -77°; C3-O4-C5-N6 -7°; N8-N9-C10-S11 65°; N9-C10-S11-C12 57°", "energy_above_the_lowest_kcal_per_mol": 0.00}
{"conformer": "2", "shape": "O1-C2-C3-O4 3°; C2-C3-O4-C5 76°; C3-O4-C5-N6 10°; N8-N9-C10-S11 -68°; N9-C10-S11-C12 -62°", "energy_above_the_lowest_kcal_per_mol": 0.58}
{"conformer": "3", "shape": "O1-C2-C3-O4 -2°; C2-C3-O4-C5 -74°; C3-O4-C5-N6 -14°; N8-N9-C10-S11 -86°; N9-C10-S11-C12 70°", "energy_above_the_lowest_kcal_per_mol": 0.75}
{"conformer": "4", "shape": "O1-C2-C3-O4 5°; C2-C3-O4-C5 -171°; C3-O4-C5-N6 1°; N8-N9-C10-S11 68°; N9-C10-S11-C12 73°", "energy_above_the_lowest_kcal_per_mol": 1.38}
{"conformer": "5", "shape": "O1-C2-C3-O4 4°; C2-C3-O4-C5 -68°; C3-O4-C5-N6 -21°; N8-N9-C10-S11 109°; N9-C10-S11-C12 -53°", "energy_above_the_lowest_kcal_per_mol": 1.58}

O=CCOc1nn[nH]n1:

{"conformer": "1", "shape": "O1-C2-C3-O4 0°; C2-C3-O4-C5 72°; C3-O4-C5-N6 8°", "energy_above_the_lowest_kcal_per_mol": 0.00}
{"conformer": "2", "shape": "O1-C2-C3-O4 180°; C2-C3-O4-C5 72°; C3-O4-C5-N6 -3°", "energy_above_the_lowest_kcal_per_mol": 0.05}
{"conformer": "3", "shape": "O1-C2-C3-O4 177°; C2-C3-O4-C5 177°; C3-O4-C5-N6 0°", "energy_above_the_lowest_kcal_per_mol": 0.36}
{"conformer": "4", "shape": "O1-C2-C3-O4 179°; C2-C3-O4-C5 177°; C3-O4-C5-N6 -179°", "energy_above_the_lowest_kcal_per_mol": 0.55}
{"conformer": "5", "shape": "O1-C2-C3-O4 0°; C2-C3-O4-C5 72°; C3-O4-C5-N6 -176°", "energy_above_the_lowest_kcal_per_mol": 0.66}

O=CCSC1(NNC(=O)OC2CCCCCCC2)CCCC1:

{"conformer": "1", "shape": "O1-C2-C3-S4 -120°; C2-C3-S4-C5 -106°; C3-S4-C5-N6 57°; S4-C5-N6-N7 76°; C5-N6-N7-C8 105°", "energy_above_the_lowest_kcal_per_mol": 0.00}
{"conformer": "2", "shape": "O1-C2-C3-S4 -52°; C2-C3-S4-C5 -67°; C3-S4-C5-N6 51°; S4-C5-N6-N7 72°; C5-N6-N7-C8 110°; hydrogen bond N7-H···O1 2.06 Å", "energy_above_the_lowest_kcal_per_mol": 0.47}
{"conformer": "3", "shape": "O1-C2-C3-S4 -121°; C2-C3-S4-C5 92°; C3-S4-C5-N6 69°; S4-C5-N6-N7 53°; C5-N6-N7-C8 99°", "energy_above_the_lowest_kcal_per_mol": 1.98}
{"conformer": "4", "shape": "O1-C2-C3-S4 -3°; C2-C3-S4-C5 93°; C3-S4-C5-N6 65°; S4-C5-N6-N7 52°; C5-N6-N7-C8 99°", "energy_above_the_lowest_kcal_per_mol": 2.35}
{"conformer": "5", "shape": "O1-C2-C3-S4 -15°; C2-C3-S4-C5 73°; C3-S4-C5-N6 -83°; S4-C5-N6-N7 -52°; C5-N6-N7-C8 -102°; hydrogen bond N6-H···O1 2.20 Å", "energy_above_the_lowest_kcal_per_mol": 3.19}

O=CCSc1cccc(/C=N/c2nnsc2COC(F)(F)F)c1:

{"conformer": "1", "shape": "O1-C2-C3-S4 122°; C2-C3-S4-C5 -67°; C3-S4-C5-C6 169°; C8-C9-C10-N11 -2°; C10-N11-C12-N13 -14°", "energy_above_the_lowest_kcal_per_mol": 0.00}
{"conformer": "2", "shape": "O1-C2-C3-S4 124°; C2-C3-S4-C5 -69°; C3-S4-C5-C6 -8°; C8-C9-C10-N11 178°; C10-N11-C12-N13 -5°", "energy_above_the_lowest_kcal_per_mol": 0.03}
{"conformer": "3", "shape": "O1-C2-C3-S4 123°; C2-C3-S4-C5 -72°; C3-S4-C5-C6 -3°; C8-C9-C10-N11 178°; C10-N11-C12-N13 9°", "energy_above_the_lowest_kcal_per_mol": 0.11}
{"conformer": "4", "shape": "O1-C2-C3-S4 112°; C2-C3-S4-C5 -67°; C3-S4-C5-C6 104°; C8-C9-C10-N11 180°; C10-N11-C12-N13 -3°", "energy_above_the_lowest_kcal_per_mol": 0.55}
{"conformer": "5", "shape": "O1-C2-C3-S4 111°; C2-C3-S4-C5 -66°; C3-S4-C5-C6 -80°; C8-C9-C10-N11 1°; C10-N11-C12-N13 1°", "energy_above_the_lowest_kcal_per_mol": 0.72}

O=CCSc1ncccn1:

{"conformer": "1", "shape": "O1-C2-C3-S4 166°; C2-C3-S4-C5 -63°; C3-S4-C5-N6 3°", "energy_above_the_lowest_kcal_per_mol": 0.00}
{"conformer": "2", "shape": "O1-C2-C3-S4 130°; C2-C3-S4-C5 81°; C3-S4-C5-N6 -1°", "energy_above_the_lowest_kcal_per_mol": 0.34}
{"conformer": "3", "shape": "O1-C2-C3-S4 -7°; C2-C3-S4-C5 -69°; C3-S4-C5-N6 -4°", "energy_above_the_lowest_kcal_per_mol": 1.06}
{"conformer": "4", "shape": "O1-C2-C3-S4 0°; C2-C3-S4-C5 -180°; C3-S4-C5-N6 0°", "energy_above_the_lowest_kcal_per_mol": 2.04}

O=CCc1cnc[nH]1:

{"conformer": "1", "shape": "O1-C2-C3-C4 16°; C2-C3-C4-C5 156°; hydrogen bond N8-H···O1 2.16 Å", "energy_above_the_lowest_kcal_per_mol": 0.00}
{"conformer": "2", "shape": "O1-C2-C3-C4 97°; C2-C3-C4-C5 116°", "energy_above_the_lowest_kcal_per_mol": 0.87}